**Bond strengths (computed, gas phase, 298.15 K, machine-learned potential, ±0.5 kcal/mol)**

CC(=O)OCS(=O)(=O)NCN:

| bond | radicals formed | bond dissociation enthalpy (kcal/mol) |
| --- | --- | --- |
| C-C | methyl radical, [CH3] + NCNS(=O)(=O)CO[C]=O | 97.3 |
| C-O | acetyl radical, C[C]=O + NCNS(=O)(=O)C[O] | 99.6 |
| C-O | CC([O])=O + [CH2]S(=O)(=O)NCN | 88.5 |
| C-S | [CH2]OC(C)=O + NCN[S](=O)=O | 69.8 |
| N-S | CC(=O)OC[S](=O)=O + [NH]CN | 75.3 |
| C-N | CC(=O)OCS([NH])(=O)=O + [CH2]N | 87.7 |
| C-N | [CH2]NS(=O)(=O)COC(C)=O + amino radical, [NH2] | 84.6 |
| C-H | [CH2]C(=O)OCS(=O)(=O)NCN + hydrogen atom, [H] | 98.8 |
| C-H | CC(=O)O[CH]S(=O)(=O)NCN + hydrogen atom, [H] | 100.4 |
| N-H | CC(=O)OCS(=O)(=O)[N]CN + hydrogen atom, [H] | 105.4 |
| C-H | CC(=O)OCS(=O)(=O)N[CH]N + hydrogen atom, [H] | 92.7 |
| N-H | CC(=O)OCS(=O)(=O)NC[NH] + hydrogen atom, [H] | 102.0 |

trifluoromethoxyoxirane, FC(F)(F)OC1CO1:

| bond | radicals formed | bond dissociation enthalpy (kcal/mol) |
| --- | --- | --- |
| C-F | fluorine atom, [F] + F[C](F)OC1CO1 | 128.0 |
| C-O | F[C](F)F + [O]C1CO1 | 94.5 |
| C-O | [O]C(F)(F)F + [CH]1CO1 | 106.0 |
| C-H | FC(F)(F)O[C]1CO1 + hydrogen atom, [H] | 105.7 |
| C-H | FC(F)(F)OC1[CH]O1 + hydrogen atom, [H] | 104.5 |

c1ccc(-c2ccn[nH]2)cc1:

| bond | radicals formed | bond dissociation enthalpy (kcal/mol) |
| --- | --- | --- |
| C-C | phenyl radical, [c]1ccccc1 + [c]1ccn[nH]1 | 125.6 |
| C-H | [c]1ccc(-c2ccn[nH]2)cc1 + hydrogen atom, [H] | 113.1 |
| C-H | [c]1cccc(-c2ccn[nH]2)c1 + hydrogen atom, [H] | 112.8 |
| C-H | [c]1ccccc1-c1ccn[nH]1 + hydrogen atom, [H] | 111.9 |
| C-H | [c]1cn[nH]c1-c1ccccc1 + hydrogen atom, [H] | 120.4 |
| C-H | [c]1cc(-c2ccccc2)[nH]n1 + hydrogen atom, [H] | 117.3 |
| N-H | C1=N[N]C(c2ccccc2)=C1 + hydrogen atom, [H] | 100.5 |

COC(=O)c1nc2ccccc2[nH]1:

| bond | radicals formed | bond dissociation enthalpy (kcal/mol) |
| --- | --- | --- |
| C-O | methyl radical, [CH3] + [O]C(=O)c1nc2ccccc2[nH]1 | 90.3 |
| C-O | methoxy radical, C[O] + O=[C]c1nc2ccccc2[nH]1 | 101.9 |
| C-C | CO[C]=O + [c]1nc2ccccc2[nH]1 | 110.2 |
| C-H | [CH2]OC(=O)c1nc2ccccc2[nH]1 + hydrogen atom, [H] | 99.4 |
| C-H | COC(=O)c1nc2[c]cccc2[nH]1 + hydrogen atom, [H] | 114.8 |
| C-H | COC(=O)c1nc2c[c]ccc2[nH]1 + hydrogen atom, [H] | 113.2 |
| C-H | COC(=O)c1nc2cc[c]cc2[nH]1 + hydrogen atom, [H] | 113.1 |
| C-H | COC(=O)c1nc2ccc[c]c2[nH]1 + hydrogen atom, [H] | 113.8 |
| N-H | COC(=O)C1=Nc2ccccc2[N]1 + hydrogen atom, [H] | 105.0 |

C1CCC(C2CC2)OC1:

| bond | radicals formed | bond dissociation enthalpy (kcal/mol) |
| --- | --- | --- |
| C-C | [CH]1CCCCO1 + [CH]1CC1 | 97.0 |
| C-H | [CH]1CCC(C2CC2)OC1 + hydrogen atom, [H] | 100.4 |
| C-H | [CH]1CCOC(C2CC2)C1 + hydrogen atom, [H] | 99.0 |
| C-H | [CH]1CCCOC1C1CC1 + hydrogen atom, [H] | 100.5 |
| C-H | C1CC[C](C2CC2)OC1 + hydrogen atom, [H] | 93.5 |
| C-H | C1CCC([C]2CC2)OC1 + hydrogen atom, [H] | 107.7 |
| C-H | [CH]1CC1C1CCCCO1 + hydrogen atom, [H] | 109.0 |
| C-H | [CH]1CCCC(C2CC2)O1 + hydrogen atom, [H] | 95.9 |